Conformers of CC(C)(C)COC(=O)OCC(C)(C)C, calculated (isolated molecules, atoms numbered as in the SMILES, hydrogens last, ±0.1 kcal/mol)

conformer: shape, relative energy (kcal/mol)
1: C1-C2-C5-O6 180°; C2-C5-O6-C7 -180°; C5-O6-C7-O8 0°; O6-C7-O9-C10 180°; C7-O9-C10-C11 -180°, 0.00
2: C1-C2-C5-O6 179°; C2-C5-O6-C7 106°; C5-O6-C7-O8 2°; O6-C7-O9-C10 -179°; C7-O9-C10-C11 179°, 0.26
3: C1-C2-C5-O6 59°; C2-C5-O6-C7 106°; C5-O6-C7-O8 1°; O6-C7-O9-C10 179°; C7-O9-C10-C11 -106°, 0.37
4: C1-C2-C5-O6 -63°; C2-C5-O6-C7 104°; C5-O6-C7-O8 3°; O6-C7-O9-C10 -177°; C7-O9-C10-C11 105°, 0.58